Conformers (computed, gas phase, atoms numbered as in the SMILES, hydrogens last, ±0.1 kcal/mol)

CC(C)c1ccc(Cl)cc1C=O:

conformer: shape | ΔE (kcal/mol)
1: C1-C2-C4-C5 -27°; C9-C10-C11-O12 -175° | 0.00
2: C1-C2-C4-C5 -115°; C9-C10-C11-O12 1° | 2.18

CC(C)c1ccc(Cl)cc1NC(=O)CN(C)C:

1: C1-C2-C4-C5 -101°; C9-C10-N11-C12 -5°; C10-N11-C12-O13 -1°; N11-C12-C14-N15 -25°; C12-C14-N15-C16 160°; hydrogen bond N11-H···N15 2.10 Å | 0.00
2: C1-C2-C4-C5 -113°; C9-C10-N11-C12 -4°; C10-N11-C12-O13 1°; N11-C12-C14-N15 -24°; C12-C14-N15-C16 159°; hydrogen bond N11-H···N15 2.10 Å | 1.40
3: C1-C2-C4-C5 37°; C9-C10-N11-C12 -113°; C10-N11-C12-O13 -14°; N11-C12-C14-N15 -32°; C12-C14-N15-C16 -75°; hydrogen bond N11-H···N15 2.16 Å | 2.46
4: C1-C2-C4-C5 -152°; C9-C10-N11-C12 -109°; C10-N11-C12-O13 -12°; N11-C12-C14-N15 -30°; C12-C14-N15-C16 162°; hydrogen bond N11-H···N15 2.16 Å | 5.38

CC(C)c1ccc(F)nc1/C=N/O:

1: C1-C2-C4-C5 -34°; N9-C10-C11-N12 -166°; C11-N12-O13-H24 -180° | 0.00
2: C1-C2-C4-C5 -97°; N9-C10-C11-N12 -7°; C11-N12-O13-H24 179° | 2.67
3: C1-C2-C4-C5 102°; N9-C10-C11-N12 -151°; C11-N12-O13-H24 -178° | 3.46
4: C1-C2-C4-C5 29°; N9-C10-C11-N12 171°; C11-N12-O13-H24 0° | 3.98
5: C1-C2-C4-C5 -115°; N9-C10-C11-N12 1°; C11-N12-O13-H24 180° | 4.45

CC(C)c1ccc(F)nc1/C=N\O:

1: C1-C2-C4-C5 100°; N9-C10-C11-N12 -1°; C11-N12-O13-H24 1°; hydrogen bond O13-H···N9 1.75 Å | 0.00
2: C1-C2-C4-C5 60°; N9-C10-C11-N12 -122°; C11-N12-O13-H24 176° | 1.17